Electron affinities of radicals (calculated, gas phase, 298.15 K, ±2 kJ/mol):

| radical | anion | electron affinity (kJ/mol) |
| --- | --- | --- |
| C[C](OS(C)(=O)=O)C(N)=O | C[C-](OS(C)(=O)=O)C(N)=O | 202.5 |
| C[C](OS(C)(=O)=O)S(C)=O | C[C-](OS(C)(=O)=O)S(C)=O | 213.2 |
| CC(OS(C)(=O)=O)c1ccc([NH])cc1 | CC(OS(C)(=O)=O)c1ccc([NH-])cc1 | 221.9 |
| [CH2]S(=O)(=O)OC(C)c1ccc(N)cc1 | [CH2-]S(=O)(=O)OC(C)c1ccc(N)cc1 | 224.0 |
| [CH2]S(=O)C(C)OS(C)(=O)=O | [CH2-]S(=O)C(C)OS(C)(=O)=O | 228.9 |
| [CH2]S(=O)(=O)OC(C)c1ccc(OC)cc1 | [CH2-]S(=O)(=O)OC(C)c1ccc(OC)cc1 | 230.1 |
| [CH2]S(=O)(=O)OC(C)[Si](C)(C)C | [CH2-]S(=O)(=O)OC(C)[Si](C)(C)C | 234.3 |
| [CH2]S(=O)(=O)OCCCC | [CH2-]S(=O)(=O)OCCCC | 234.7 |
| [CH2]S(=O)(=O)OC(C)c1ccco1 | [CH2-]S(=O)(=O)OC(C)c1ccco1 | 239.0 |
| [CH2]S(=O)(=O)OC(C)C1CO1 | [CH2-]S(=O)(=O)OC(C)C1CO1 | 240.7 |
| [CH2]S(=O)(=O)OCCP(C)C | [CH2-]S(=O)(=O)OCCP(C)C | 247.1 |
| [CH2]S(=O)(=O)OC(C)OC | [CH2-]S(=O)(=O)OC(C)OC | 247.2 |
| [CH2]S(=O)(=O)OC(C)c1ccncc1 | [CH2-]S(=O)(=O)OC(C)c1ccncc1 | 262.6 |
| [CH2]S(=O)(=O)OCCB(O)O | [CH2-]S(=O)(=O)OCCB(O)O | 269.9 |
| [CH2]S(=O)(=O)OC(C)C(N)=O | [CH2-]S(=O)(=O)OC(C)C(N)=O | 279.7 |
| CC(OS(C)(=O)=O)C([NH])=O | CC(OS(C)(=O)=O)C([NH-])=O | 349.7 |
| CS(=O)(=O)OCCB([O])O | CS(=O)(=O)OCCB([O-])O | 363.4 |